# Computed tautomeric equilibria (isolated molecules, 298.15 K, ±1.5 kJ/mol)

tautomer A: tautomer B | ΔH (A to B) (kJ/mol) | ΔG (A to B) (kJ/mol)
- COOC(=O)CCCl: COOC(O)=CCCl | 90.6 | 88.1
- O=C(CCCl)NO: ON=C(O)CCCl | 9.3 | 8.7
- O=C(CCCl)NO: O=NC(O)CCCl | 102.6 | 102.3
- O=C(CCCl)NO: ONC(O)=CCCl | 91.3 | 91.3
- CCc1nc(O)co1: CC=C1NC(=O)CO1 | -2.1 | -3.4
- CCc1nc(O)co1: CC=C1NC(O)=CO1 | 122.2 | 119.9
- CCc1nc(O)co1: CCC1=NC(=O)CO1 | -29.2 | -29.2
- CCc1nc(O)co1: CC=C1N=C(O)CO1 | 35.5 | 35.8